Isomers (computed, gas phase, 298.15 K, ±0.012 eV)

**C14H21F3N2O2Si**

isomer	enthalpy above the lowest of these (eV)
C[Si](C)(C)N1C[C@]2(C#C[N+](=O)[O-])CCCC[C@@H]2[C@H]1C(F)(F)F	0.000
C[Si](C)(C)N1C[C@]2(C#C[N+](=O)[O-])CCCC[C@H]2[C@@H]1C(F)(F)F	0.026
C[Si](C)(C)N1C[C@]2(C#C[N+](=O)[O-])CCCC[C@@H]2[C@@H]1C(F)(F)F	0.257
C[Si](C)(C)N1C[C@]2(C#C[N+](=O)[O-])CCCC[C@H]2[C@H]1C(F)(F)F	0.261

**C12H10N2**

isomer	enthalpy above the lowest of these (eV)
C/C(=C/CC#N)c1ccc(C#N)cc1	0.000
C/C(=C\CC#N)c1ccc(C#N)cc1	0.036